## Tautomeric equilibria (computed, isolated molecules, 298.15 K, ±2 kJ/mol)

tautomer A	tautomer B	ΔH (A to B) (kJ/mol)	ΔG (A to B) (kJ/mol)
C#Cc1cccc(C(=O)OC=C(N)O)c1	C#Cc1cccc(C(=O)OCC(N)=O)c1	-101	-98
C#Cc1cccc(C(=O)OCC(=N)O)c1	C#Cc1cccc(C(=O)OCC(N)=O)c1	-48	-46
C=C(O)OC1CC(F)CC=C1O	CC(=O)OC1CC(F)CCC1=O	-153	-155
CC(=O)OC1=C(O)CCC(F)C1	CC(=O)OC1CC(F)CCC1=O	-38	-37
C=C(O)OC1=C(O)CCC(F)C1	CC(=O)OC1CC(F)CCC1=O	-141	-141
CC(=O)OC1CC(F)CC=C1O	CC(=O)OC1CC(F)CCC1=O	-30	-31
C=C(O)OCc1ccco1	CC(=O)OCc1ccco1	-115	-118
CNCc1nnn(CC(=N)O)c1[Si](C)(C)C	CNCc1nnn(CC(N)=O)c1[Si](C)(C)C	-55	-56
CNCc1nnn(C=C(N)O)c1[Si](C)(C)C	CNCc1nnn(CC(N)=O)c1[Si](C)(C)C	-76	-77
O=S(=O)(NC=CO)c1cccc(Cl)c1	O=CCNS(=O)(=O)c1cccc(Cl)c1	-14	-18
N=C1C=CC(C(=O)C=O)C=C1	Nc1ccc(C(=O)C=O)cc1	-127	-127
N=C1C=CC(=C(O)C=O)C=C1	Nc1ccc(C(=O)C=O)cc1	-76	-79
N=C1C=CC(C(=O)C=O)=CC1	Nc1ccc(C(=O)C=O)cc1	-118	-116